Calculated positions (Å), relaxed positions (Å), forces (eV/Å, ±0.009) and work on the way back, half of force times distance (eV), distorted molecules. Atoms in the order of the SMILES, hydrogens last

FCc1cc([SiH3])no1

atom  x (Å)   y (Å)   z (Å)   x0 (Å)  y0 (Å)  z0 (Å)  Fx (eV/Å)  Fy (eV/Å)  Fz (eV/Å)  work (eV)
F1    -2.972  -0.384  1.194   -2.962  -0.381  1.196   0.747      0.297      0.642      0.005
C2    -1.800  -0.278  1.980   -1.810  -0.322  1.948   -0.185     -4.321     -2.597     0.138
C3    -0.639  -0.149  1.027   -0.648  -0.148  1.036   -1.370     -0.043     0.634      0.009
C4    -0.539  -0.026  -0.296  -0.542  -0.016  -0.306  0.427      0.346      -1.893     0.011
C5    0.886   0.141   -0.540  0.864   0.116   -0.522  -1.056     -0.487     0.872      0.026
Si6   1.842   0.353   -2.111  1.820   0.341   -2.115  -0.422     -0.726     -0.462     0.010
N7    1.534   0.068   0.596   1.524   0.063   0.612   -0.253     0.134      0.204      0.003
O8    0.535   -0.102  1.590   0.558   -0.106  1.616   1.849      0.035      0.943      0.033
H9    -1.875  0.524   2.590   -1.888  0.516   2.639   -0.321     2.476      1.984      0.041
H10   -1.729  -1.264  2.552   -1.718  -1.247  2.518   0.033      1.476      -0.562     0.022
H11   -1.316  -0.029  -1.042  -1.337  -0.012  -1.028  -0.013     0.010      0.178      0.001
H12   0.836   0.366   -3.201  0.834   0.336   -3.211  0.164      -0.027     0.074      0.000
H13   2.522   1.615   -2.077  2.535   1.627   -2.092  0.469      0.614      -0.011     0.007
H14   2.766   -0.793  -2.280  2.772   -0.766  -2.289  -0.066     0.217      -0.005     0.003

Sum of the work: 0.307 eV. Energy above the relaxed shape: 0.301 eV

O=C(Cc1ccc([N+](=O)[O-])cc1)C[C@@H](O)[C@H]1CO1

atom  x (Å)   y (Å)   z (Å)   x0 (Å)  y0 (Å)  z0 (Å)  Fx (eV/Å)  Fy (eV/Å)  Fz (eV/Å)  work (eV)
O1    0.856   0.800   1.028   0.879   0.776   1.151   -0.191     -0.912     0.957      0.068
C2    1.443   0.126   0.180   1.485   0.297   0.212   -2.847     4.981      0.432      0.373
C3    0.934   0.347   -1.208  0.922   0.307   -1.196  -3.808     -7.354     2.221      0.183
C4    -0.515  0.671   -1.268  -0.520  0.707   -1.246  3.519      3.875      -0.538     0.055
C5    -0.893  1.979   -1.559  -0.899  1.999   -1.600  -0.369     -2.237     0.199      -0.025
C6    -2.139  2.372   -1.558  -2.236  2.370   -1.612  -7.807     1.017      -0.278     0.385
C7    -3.244  1.345   -1.207  -3.185  1.426   -1.258  5.121      3.158      -0.588     0.294
N8    -4.582  1.836   -1.181  -4.602  1.807   -1.268  -0.183     -1.009     -1.830     0.096
O9    -5.302  0.878   -0.975  -5.418  0.965   -0.922  -2.371     -0.076     0.779      0.155
O10   -4.942  2.947   -1.582  -4.882  2.944   -1.621  0.614      -0.566     0.883      0.002
C11   -2.851  0.032   -0.902  -2.843  0.131   -0.898  9.101      13.137     -4.056     0.679
C12   -1.466  -0.072  -0.861  -1.502  -0.221  -0.894  -3.449     -10.371    2.584      0.792
C13   2.741   -0.323  0.400   2.869   -0.286  0.396   7.416      -0.661     0.403      0.462
C14   3.088   -1.123  1.731   2.957   -1.141  1.662   -10.498    0.255      -4.396     0.837
O15   2.623   -0.442  2.760   2.758   -0.377  2.831   6.704      -5.250     5.304      0.470
C16   1.881   -2.464  1.539   2.017   -2.340  1.559   10.410     2.003      0.130      0.833
C17   0.640   -2.375  1.968   0.612   -2.258  1.944   -4.236     6.293      4.413      0.374
O18   0.914   -2.272  0.644   0.983   -2.269  0.558   -1.340     0.012      -4.798     0.160
H19   1.097   -0.660  -1.690  1.067   -0.691  -1.609  -0.547     0.425      0.228      0.011
H20   1.498   0.846   -1.789  1.543   0.988   -1.785  4.101      4.549      -3.527     0.408
H21   -0.219  2.564   -1.952  -0.143  2.725   -1.868  3.661      3.339      -1.624     0.340
H22   -2.619  3.427   -1.942  -2.549  3.366   -1.885  1.738      -2.698     1.180      0.177
H23   -3.502  -0.490  -0.668  -3.617  -0.570  -0.628  -9.972     -9.722     4.002      1.042
H24   -1.269  -1.238  -0.534  -1.207  -1.223  -0.612  0.368      2.884      -0.725     0.061
H25   3.601   0.591   0.437   3.572   0.545   0.494   -2.717     -1.778     -0.217     0.074
H26   3.057   -0.857  -0.501  3.151   -0.872  -0.477  0.238      -0.397     0.301      0.018
H27   3.986   -1.484  1.751   3.972   -1.531  1.741   5.159      -1.869     0.593      0.005
H28   2.084   0.194   2.626   2.002   0.197   2.658   -5.768     6.630      -2.232     0.211
H29   2.536   -3.274  1.541   2.491   -3.314  1.600   0.124      -2.109     -0.408     0.027
H30   0.337   -1.353  2.445   0.220   -1.311  2.294   0.352      -1.874     -0.687     -0.008
H31   0.118   -3.140  2.296   0.099   -3.149  2.280   -2.518     -3.673     1.294      0.030

Sum of the work: 8.589 eV. Energy above the relaxed shape: 8.498 eV